Geometry, calculated (isolated molecules, Å, at the energy minimum):

28
C12H12ClF3
C -1.17 0.33 -0.73
C -0.81 1.71 -1.32
C -0.86 0.24 -3.19
H 2.97 -0.93 1.01
H -2.14 -1.10 -2.06
H -1.25 2.54 -0.77
H -2.19 0.39 -0.34
H 0.21 0.26 -3.38
F 3.54 -0.69 3.50
H -0.30 -0.61 3.75
C 2.33 -1.26 3.60
H -0.43 -1.43 -1.84
H 0.27 1.84 -1.32
F 2.53 -2.58 3.58
H -1.79 0.04 1.89
C -0.75 -0.17 1.70
C 1.93 -0.72 1.20
C -1.27 1.64 -2.77
C 1.42 -0.81 2.50
C -1.17 -0.63 -1.96
Cl -3.06 1.81 -2.85
C 1.08 -0.36 0.16
F 1.85 -0.95 4.81
H 1.48 -0.29 -0.84
H -0.88 2.43 -3.40
C -0.27 -0.08 0.39
H -1.36 -0.09 -4.09
C 0.09 -0.54 2.75

Structure: FC(F)(F)c1ccc([C@@H]2CC[C@@H](Cl)C2)cc1

28
C12H12ClF3
H -0.17 0.89 -1.44
C -0.03 1.06 -0.38
H 1.87 -2.23 -0.36
H 0.42 1.69 3.40
H 0.18 -0.62 2.55
C 0.27 2.58 1.46
C 0.16 0.21 1.86
H 0.08 3.19 -0.59
F -0.16 4.88 1.21
Cl -0.79 -1.15 -3.47
C -0.15 -1.44 -0.02
H -1.68 -3.09 -2.54
C -0.01 -0.03 0.50
C 0.11 2.35 0.10
C -1.43 -1.69 -0.86
C 0.30 1.51 2.34
C -0.97 -2.36 -2.15
C 1.02 -1.88 -0.93
H -1.97 -0.77 -1.07
F 1.77 4.32 1.99
C 0.39 -2.95 -1.82
C 0.47 3.97 1.97
H 0.23 -3.87 -1.24
H -0.17 -2.11 0.84
F 0.01 4.12 3.22
H -2.11 -2.35 -0.33
H 1.35 -1.04 -1.54
H 0.98 -3.20 -2.70

Structure: FC(F)(F)c1ccc([C@@H]2CC[C@H](Cl)C2)cc1

29
C12H13F3S
C 1.24 2.20 -0.07
C 0.79 0.96 0.33
S -1.45 -4.17 0.68
H -0.56 -2.85 3.00
H 2.09 2.66 0.41
H -0.82 -0.22 2.21
F 1.67 4.90 -0.60
H 0.11 -2.51 -1.19
C 0.58 2.87 -1.11
H 1.30 0.45 1.14
C -0.51 2.29 -1.73
H -2.09 -1.38 1.86
C 0.24 -2.12 -0.18
C -0.95 1.04 -1.31
C 0.05 -3.17 0.91
H -1.71 -1.23 -0.37
C -1.04 -1.15 1.68
C -0.15 -2.30 2.16
H 1.25 -1.72 -0.10
H -1.11 -4.68 -0.51
C -0.78 -1.01 0.15
F 0.13 4.95 -2.12
F 2.04 4.04 -2.54
H 0.91 -3.84 1.00
H -1.81 0.59 -1.79
H -1.02 2.80 -2.53
C -0.31 0.35 -0.28
C 1.10 4.19 -1.59
H 0.83 -1.93 2.46

Structure: FC(F)(F)c1ccc([C@@H]2CC[C@@H](S)C2)cc1

29
C12H13F3S
F -2.52 4.55 0.26
C -1.52 4.30 -0.60
H 0.65 -3.61 1.98
H 1.63 -2.02 -1.60
S 2.79 -1.66 1.75
C -0.04 -1.30 -0.40
C 1.47 -1.59 -0.62
H 2.55 -3.36 0.09
C -0.38 -1.96 0.95
F -1.95 4.68 -1.81
H 0.95 0.76 1.09
C -1.37 0.61 -1.36
H -0.61 -1.82 -1.17
H -1.43 -2.23 1.02
H -2.47 2.29 -2.13
H -0.15 -1.28 1.77
H 2.90 -2.65 2.64
H -1.85 -0.10 -2.03
C -0.15 2.43 0.33
C -1.73 1.95 -1.42
H 0.22 -3.93 0.30
F -0.51 5.12 -0.27
H 0.33 3.14 0.99
C -0.41 0.16 -0.46
H 2.06 -0.68 -0.57
C 0.56 -3.16 1.00
C -1.11 2.86 -0.58
C 1.88 -2.59 0.48
C 0.20 1.09 0.38

Structure: FC(F)(F)c1ccc([C@@H]2CC[C@H](S)C2)cc1

18
C6H9BrF2
H -1.19 0.51 -2.30
H 0.59 -1.45 -2.12
C 0.35 0.40 0.72
H -0.39 1.99 -0.57
C -0.24 -0.02 2.03
C -0.85 0.04 -1.38
F 0.70 -0.65 2.80
C -0.72 1.02 -0.21
C 0.53 -0.57 -1.50
C 0.95 -0.79 -0.05
H 0.48 -1.72 0.28
H 1.12 1.13 0.95
H -1.54 -0.76 -1.12
Br 1.76 0.71 -2.35
H -1.67 1.17 0.30
H 2.02 -0.89 0.08
H -0.65 0.80 2.62
F -1.25 -0.92 1.84

Structure: FC(F)[C@@H]1CC[C@@H](Br)C1